# Vibrations, computed (gas phase, harmonic)

## Clc1c[nH]cc1C[C@H]1NC[C@H]2OCCC[C@@H]12, C12H17ClN2O

Vibrational wavenumbers, cm⁻¹: 30, 33, 52, 65, 128, 175, 194, 211, 223, 267, 301, 340, 385, 397, 440, 459, 479, 505, 518, 629, 638, 655, 664, 724, 737, 774, 792, 798, 824, 837, 870, 906, 906, 930, 958, 992, 1018, 1041, 1056, 1068, 1082, 1085, 1106, 1123, 1133, 1143, 1175, 1175, 1207, 1218, 1248, 1257, 1270, 1294, 1298, 1301, 1313, 1328, 1342, 1344, 1364, 1376, 1392, 1398, 1408, 1415, 1420, 1450, 1477, 1482, 1495, 1504, 1508, 1519, 1544, 1609, 2932, 2969, 2986, 2998, 3040, 3042, 3049, 3055, 3084, 3103, 3107, 3110, 3115, 3266, 3283, 3528, 3695
Zero-point energy: 742.8 kJ/mol
Entropy at 298.15 K (vibrations below 60 cm^-1 counted as 60): 500.1 J/(mol K)
Rotational constants (GHz): 1.039, 0.238, 0.226

## Clc1c[nH]cc1C[C@H]1NC[C@@H]2OCCC[C@H]12, C12H17ClN2O

Vibrational wavenumbers, cm⁻¹: 32, 39, 57, 106, 135, 174, 201, 207, 261, 299, 334, 344, 374, 382, 432, 467, 486, 496, 554, 590, 630, 642, 686, 706, 745, 760, 800, 804, 853, 874, 881, 886, 905, 918, 956, 964, 973, 1000, 1038, 1052, 1069, 1081, 1088, 1104, 1129, 1146, 1170, 1173, 1203, 1217, 1234, 1254, 1275, 1278, 1293, 1310, 1319, 1342, 1343, 1363, 1367, 1383, 1385, 1392, 1409, 1415, 1418, 1469, 1480, 1484, 1486, 1494, 1495, 1510, 1541, 1604, 2976, 3003, 3025, 3030, 3039, 3040, 3045, 3053, 3070, 3089, 3089, 3104, 3117, 3276, 3284, 3543, 3696
Zero-point energy: 743.1 kJ/mol
Entropy at 298.15 K (vibrations below 60 cm^-1 counted as 60): 492.1 J/(mol K)
Rotational constants (GHz): 0.837, 0.338, 0.277

## Clc1c[nH]cc1C[C@H]1NC[C@@H]2OCCC[C@@H]12, C12H17ClN2O

Vibrational wavenumbers, cm⁻¹: 23, 39, 58, 76, 138, 185, 191, 218, 228, 312, 338, 344, 379, 401, 436, 448, 469, 498, 508, 532, 576, 629, 640, 653, 720, 754, 785, 803, 818, 873, 874, 904, 914, 923, 974, 986, 1009, 1023, 1055, 1072, 1081, 1099, 1117, 1136, 1152, 1171, 1175, 1180, 1194, 1201, 1227, 1255, 1259, 1269, 1297, 1307, 1319, 1335, 1336, 1368, 1375, 1378, 1398, 1400, 1408, 1414, 1427, 1450, 1476, 1482, 1484, 1499, 1509, 1533, 1543, 1611, 2960, 2980, 2998, 3010, 3028, 3030, 3037, 3039, 3078, 3089, 3091, 3094, 3111, 3273, 3283, 3585, 3697
Zero-point energy: 742.0 kJ/mol
Entropy at 298.15 K (vibrations below 60 cm^-1 counted as 60): 498.1 J/(mol K)
Rotational constants (GHz): 0.987, 0.250, 0.216

## Clc1cc(Br)c(Cl)nn1, C4HBrCl2N2

Vibrational wavenumbers, cm⁻¹: 88, 145, 151, 198, 330, 334, 354, 433, 446, 586, 588, 675, 746, 846, 910, 1059, 1102, 1161, 1191, 1309, 1370, 1536, 1574, 3229
Zero-point energy: 121.8 kJ/mol
Entropy at 298.15 K (vibrations below 60 cm^-1 counted as 60): 386.5 J/(mol K)
Rotational constants (GHz): 1.295, 0.521, 0.372

## Clc1cc2c(cc1Br)[C@H](/C=N/c1ncc[nH]1)CC2, C13H11BrClN3

Vibrational wavenumbers, cm⁻¹: 18, 29, 33, 94, 96, 110, 153, 158, 196, 222, 240, 289, 302, 327, 364, 382, 432, 444, 510, 542, 568, 603, 615, 647, 656, 678, 724, 734, 746, 769, 800, 874, 886, 899, 910, 922, 931, 944, 992, 1005, 1018, 1066, 1097, 1128, 1131, 1134, 1154, 1184, 1202, 1218, 1239, 1262, 1282, 1286, 1294, 1306, 1324, 1355, 1380, 1400, 1411, 1486, 1490, 1497, 1499, 1505, 1571, 1603, 1641, 1689, 3037, 3045, 3052, 3072, 3101, 3120, 3197, 3199, 3261, 3290, 3675
Zero-point energy: 572.7 kJ/mol
Entropy at 298.15 K (vibrations below 60 cm^-1 counted as 60): 535.5 J/(mol K)
Rotational constants (GHz): 0.463, 0.146, 0.116

## Clc1cc2c(cc1Br)[C@H](/C=N\c1ncc[nH]1)CC2, C13H11BrClN3

Vibrational wavenumbers, cm⁻¹: 21, 34, 41, 84, 102, 124, 151, 170, 215, 224, 246, 290, 304, 332, 368, 406, 436, 487, 530, 580, 581, 602, 624, 648, 655, 678, 721, 738, 743, 755, 795, 873, 882, 894, 902, 920, 925, 933, 985, 993, 1004, 1066, 1100, 1110, 1133, 1134, 1146, 1177, 1196, 1217, 1243, 1264, 1276, 1281, 1299, 1303, 1324, 1360, 1384, 1400, 1439, 1475, 1486, 1493, 1497, 1505, 1566, 1603, 1639, 1689, 3037, 3041, 3069, 3097, 3099, 3114, 3198, 3210, 3262, 3290, 3672
Zero-point energy: 573.5 kJ/mol
Entropy at 298.15 K (vibrations below 60 cm^-1 counted as 60): 530.2 J/(mol K)
Rotational constants (GHz): 0.431, 0.193, 0.144